# Effects of one substituent (calculated, gas phase, 298.15 K, ±2 kJ/mol)

## Bond dissociation enthalpy

{"substituent": "methylthio", "molecule": "CSCCc1ccc(F)cc1", "product": "CS[CH]Cc1ccc(F)cc1 + [H]", "bond_dissociation_enthalpy_kj_per_mol": 389}
{"substituent": "cyano", "molecule": "N#CCCc1ccc(F)cc1", "product": "N#C[CH]Cc1ccc(F)cc1 + [H]", "bond_dissociation_enthalpy_kj_per_mol": 391}
{"substituent": "trimethylsilyl", "molecule": "C[Si](C)(C)CCc1ccc(F)cc1", "product": "C[Si](C)(C)[CH]Cc1ccc(F)cc1 + [H]", "bond_dissociation_enthalpy_kj_per_mol": 408}
{"substituent": "cyclopropyl", "molecule": "Fc1ccc(CCC2CC2)cc1", "product": "Fc1ccc(C[CH]C2CC2)cc1 + [H]", "bond_dissociation_enthalpy_kj_per_mol": 408}
{"substituent": "methyl", "molecule": "CCCc1ccc(F)cc1", "product": "C[CH]Cc1ccc(F)cc1 + [H]", "bond_dissociation_enthalpy_kj_per_mol": 415}
{"substituent": "hydroxymethyl", "molecule": "OCCCc1ccc(F)cc1", "product": "OC[CH]Cc1ccc(F)cc1 + [H]", "bond_dissociation_enthalpy_kj_per_mol": 418}
{"substituent": "H", "molecule": "CCc1ccc(F)cc1", "product": "[CH2]Cc1ccc(F)cc1 + [H]", "bond_dissociation_enthalpy_kj_per_mol": 426}

{"substituent": "dimethylamino", "molecule": "CN(C)CS(=O)(=O)NCBr", "product": "CN(C)C[S](=O)=O + [NH]CBr", "bond_dissociation_enthalpy_kj_per_mol": 277}
{"substituent": "methoxy", "molecule": "COCS(=O)(=O)NCBr", "product": "COC[S](=O)=O + [NH]CBr", "bond_dissociation_enthalpy_kj_per_mol": 300}
{"substituent": "amino", "molecule": "NCS(=O)(=O)NCBr", "product": "NC[S](=O)=O + [NH]CBr", "bond_dissociation_enthalpy_kj_per_mol": 303}
{"substituent": "methylthio", "molecule": "CSCS(=O)(=O)NCBr", "product": "CSC[S](=O)=O + [NH]CBr", "bond_dissociation_enthalpy_kj_per_mol": 307}
{"substituent": "isopropyl", "molecule": "CC(C)CS(=O)(=O)NCBr", "product": "CC(C)C[S](=O)=O + [NH]CBr", "bond_dissociation_enthalpy_kj_per_mol": 310}
{"substituent": "acetyl", "molecule": "CC(=O)CS(=O)(=O)NCBr", "product": "CC(=O)C[S](=O)=O + [NH]CBr", "bond_dissociation_enthalpy_kj_per_mol": 311}
{"substituent": "acetoxy", "molecule": "CC(=O)OCS(=O)(=O)NCBr", "product": "CC(=O)OC[S](=O)=O + [NH]CBr", "bond_dissociation_enthalpy_kj_per_mol": 311}
{"substituent": "H", "molecule": "CS(=O)(=O)NCBr", "product": "C[S](=O)=O + [NH]CBr", "bond_dissociation_enthalpy_kj_per_mol": 315}
{"substituent": "hydroxymethyl", "molecule": "O=S(=O)(CCO)NCBr", "product": "O=[S](=O)CCO + [NH]CBr", "bond_dissociation_enthalpy_kj_per_mol": 316}
{"substituent": "methyl", "molecule": "CCS(=O)(=O)NCBr", "product": "CC[S](=O)=O + [NH]CBr", "bond_dissociation_enthalpy_kj_per_mol": 316}
{"substituent": "cyclopropyl", "molecule": "O=S(=O)(CC1CC1)NCBr", "product": "O=[S](=O)CC1CC1 + [NH]CBr", "bond_dissociation_enthalpy_kj_per_mol": 317}
{"substituent": "fluoro", "molecule": "O=S(=O)(CF)NCBr", "product": "O=[S](=O)CF + [NH]CBr", "bond_dissociation_enthalpy_kj_per_mol": 319}
{"substituent": "ethynyl", "molecule": "C#CCS(=O)(=O)NCBr", "product": "C#CC[S](=O)=O + [NH]CBr", "bond_dissociation_enthalpy_kj_per_mol": 319}
{"substituent": "trifluoromethyl", "molecule": "O=S(=O)(CC(F)(F)F)NCBr", "product": "O=[S](=O)CC(F)(F)F + [NH]CBr", "bond_dissociation_enthalpy_kj_per_mol": 322}
{"substituent": "benzyl", "molecule": "O=S(=O)(CCc1ccccc1)NCBr", "product": "O=[S](=O)CCc1ccccc1 + [NH]CBr", "bond_dissociation_enthalpy_kj_per_mol": 322}
{"substituent": "chloro", "molecule": "O=S(=O)(CCl)NCBr", "product": "O=[S](=O)CCl + [NH]CBr", "bond_dissociation_enthalpy_kj_per_mol": 323}
{"substituent": "formyl", "molecule": "O=CCS(=O)(=O)NCBr", "product": "O=CC[S](=O)=O + [NH]CBr", "bond_dissociation_enthalpy_kj_per_mol": 324}
{"substituent": "methoxycarbonyl", "molecule": "COC(=O)CS(=O)(=O)NCBr", "product": "COC(=O)C[S](=O)=O + [NH]CBr", "bond_dissociation_enthalpy_kj_per_mol": 328}
{"substituent": "nitro", "molecule": "O=[N+]([O-])CS(=O)(=O)NCBr", "product": "O=[N+]([O-])C[S](=O)=O + [NH]CBr", "bond_dissociation_enthalpy_kj_per_mol": 328}
{"substituent": "methylsulfonyl", "molecule": "CS(=O)(=O)CS(=O)(=O)NCBr", "product": "CS(=O)(=O)C[S](=O)=O + [NH]CBr", "bond_dissociation_enthalpy_kj_per_mol": 334}

## Proton affinity

{"substituent": "nitro", "molecule": "CN(C)c1cccc(NC[N+](=O)[O-])c1", "product": "CN(C)c1cccc([NH2+]C[N+](=O)[O-])c1", "proton_affinity_kj_per_mol": 871}
{"substituent": "fluoro", "molecule": "CN(C)c1cccc(NCF)c1", "product": "CN(C)c1cccc([NH2+]CF)c1", "proton_affinity_kj_per_mol": 888}
{"substituent": "methylsulfonyl", "molecule": "CN(C)c1cccc(NCS(C)(=O)=O)c1", "product": "CN(C)c1cccc([NH2+]CS(C)(=O)=O)c1", "proton_affinity_kj_per_mol": 904}
{"substituent": "trifluoromethyl", "molecule": "CN(C)c1cccc(NCC(F)(F)F)c1", "product": "CN(C)c1cccc([NH2+]CC(F)(F)F)c1", "proton_affinity_kj_per_mol": 904}
{"substituent": "acetoxy", "molecule": "CC(=O)OCNc1cccc(N(C)C)c1", "product": "CC(=O)OC[NH2+]c1cccc(N(C)C)c1", "proton_affinity_kj_per_mol": 926}
{"substituent": "formyl", "molecule": "CN(C)c1cccc(NCC=O)c1", "product": "CN(C)c1cccc([NH2+]CC=O)c1", "proton_affinity_kj_per_mol": 930}
{"substituent": "carboxy", "molecule": "CN(C)c1cccc(NCC(=O)O)c1", "product": "CN(C)c1cccc([NH2+]CC(=O)O)c1", "proton_affinity_kj_per_mol": 934}
{"substituent": "methoxy", "molecule": "COCNc1cccc(N(C)C)c1", "product": "COC[NH2+]c1cccc(N(C)C)c1", "proton_affinity_kj_per_mol": 934}
{"substituent": "methylthio", "molecule": "CSCNc1cccc(N(C)C)c1", "product": "CSC[NH2+]c1cccc(N(C)C)c1", "proton_affinity_kj_per_mol": 939}
{"substituent": "H", "molecule": "CNc1cccc(N(C)C)c1", "product": "C[NH2+]c1cccc(N(C)C)c1", "proton_affinity_kj_per_mol": 941}
{"substituent": "acetyl", "molecule": "CC(=O)CNc1cccc(N(C)C)c1", "product": "CC(=O)C[NH2+]c1cccc(N(C)C)c1", "proton_affinity_kj_per_mol": 947}
{"substituent": "carbamoyl", "molecule": "CN(C)c1cccc(NCC(N)=O)c1", "product": "CN(C)c1cccc([NH2+]CC(N)=O)c1", "proton_affinity_kj_per_mol": 947}
{"substituent": "vinyl", "molecule": "C=CCNc1cccc(N(C)C)c1", "product": "C=CC[NH2+]c1cccc(N(C)C)c1", "proton_affinity_kj_per_mol": 948}
{"substituent": "methyl", "molecule": "CCNc1cccc(N(C)C)c1", "product": "CC[NH2+]c1cccc(N(C)C)c1", "proton_affinity_kj_per_mol": 951}
{"substituent": "amino", "molecule": "CN(C)c1cccc(NCN)c1", "product": "CN(C)c1cccc([NH2+]CN)c1", "proton_affinity_kj_per_mol": 956}
{"substituent": "phenyl", "molecule": "CN(C)c1cccc(NCc2ccccc2)c1", "product": "CN(C)c1cccc([NH2+]Cc2ccccc2)c1", "proton_affinity_kj_per_mol": 956}
{"substituent": "isopropyl", "molecule": "CC(C)CNc1cccc(N(C)C)c1", "product": "CC(C)C[NH2+]c1cccc(N(C)C)c1", "proton_affinity_kj_per_mol": 958}
{"substituent": "cyclopropyl", "molecule": "CN(C)c1cccc(NCC2CC2)c1", "product": "CN(C)c1cccc([NH2+]CC2CC2)c1", "proton_affinity_kj_per_mol": 959}
{"substituent": "benzyl", "molecule": "CN(C)c1cccc(NCCc2ccccc2)c1", "product": "CN(C)c1cccc([NH2+]CCc2ccccc2)c1", "proton_affinity_kj_per_mol": 964}
{"substituent": "aminomethyl", "molecule": "CN(C)c1cccc(NCCN)c1", "product": "CN(C)c1cccc([NH2+]CCN)c1", "proton_affinity_kj_per_mol": 976}